## Isomers, calculated (gas phase, 298.15 K, from a machine-learned potential, ±0.011 eV)

### C13H14O2

isomer: enthalpy above the lowest of these (eV)
- COc1ccc([C@@H]2C=C[C@@H](O)C=C2)cc1: 0.000
- COc1ccc([C@@H]2C=C[C@H](O)C=C2)cc1: 0.009

### C11H19NO

- NC(=O)[C@H]1CC[C@@H]2CCCCC[C@@H]21: 0.000
- NC(=O)[C@H]1CC[C@H]2CCCCC[C@@H]21: 0.033
- NC(=O)[C@H]1CC[C@@H]2CCCCC[C@H]21: 0.097

### C15H25NO2S

- COC(=O)C[C@H](C1CCC1)[C@H]1CS[C@H]2CNCC[C@@H]12: 0.000
- COC(=O)C[C@H](C1CCC1)[C@@H]1CS[C@H]2CNCC[C@@H]12: 0.027
- COC(=O)C[C@H](C1CCC1)[C@H]1CS[C@H]2CNCC[C@H]12: 0.031
- COC(=O)C[C@H](C1CCC1)[C@H]1CS[C@@H]2CNCC[C@H]12: 0.192